Reaction energies (calculated, gas phase, 298.15 K, ±2 to 6 kJ/mol)

reaction	type	heat of reaction (kJ/mol)	Gibbs energy of reaction (kJ/mol)
OCC1CCCOC1 + chlorine, ClCl → OCC1CCC(Cl)OC1 + hydrogen chloride, Cl	chlorination of a saturated carbon	-144.2	-144.9
OCC1CCCOC1 → O=CC1CCCOC1 + hydrogen, [H][H]	loss of hydrogen from the alcohol	70.6	31.5
OCC1CCCOC1 + chlorine, ClCl → OCC1COCC(Cl)C1 + hydrogen chloride, Cl	chlorination of a saturated carbon	-132.8	-134.3
OCC1CCCOC1 → C=C1CCCOC1 + water, O	loss of water	32.7	-16.7
OCC1CCCOC1 + methane, C → CC1CCCOC1 + methanol, CO	exchange of groups with methane	20.1	9.0
OCC1CCCS1 → O=CC1CCCS1 + hydrogen, [H][H]	loss of hydrogen from the alcohol	77.6	40.2
OCC1CCCS1 + chlorine, ClCl → OC(Cl)C1CCCS1 + hydrogen chloride, Cl	chlorination of a saturated carbon	-143.0	-140.0
OCC1CCCS1 + hydrogen peroxide, OO → O=S1CCCC1CO + water, O	oxidation of the sulfur atom with hydrogen peroxide	-222.2	-214.2
OCC1CCCS1 + methane, C → CC1CCCS1 + methanol, CO	exchange of groups with methane	31.7	21.8
OCC1CCCS1 → C=C1CCCS1 + water, O	loss of water	30.2	-17.4
OCC1CCCS1 + chlorine, ClCl → OCC1(Cl)CCCS1 + hydrogen chloride, Cl	chlorination of a saturated carbon	-131.5	-128.0
OCC1CCCSC1CSc1cccc2ccc3ccccc3c12 + hydrogen peroxide, OO → O=S(CC1SCCCC1CO)c1cccc2ccc3ccccc3c12 + water, O	oxidation of the sulfur atom with hydrogen peroxide	-210.7	-202.4
OCC1CCCSC1CSc1cccc2ccc3ccccc3c12 + methane, C → CC1CCCSC1CSc1cccc2ccc3ccccc3c12 + methanol, CO	exchange of groups with methane	26.3	17.1
OCC1CCCSC1CSc1cccc2ccc3ccccc3c12 + chlorine, ClCl → OCC1CCCSC1CSc1cc(Cl)cc2ccc3ccccc3c12 + hydrogen chloride, Cl	chlorination of the aromatic ring	-115.5	-114.3
OCC1CCCSC1CSc1cccc2ccc3ccccc3c12 + hydrogen peroxide, OO → O=S1CCCC(CO)C1CSc1cccc2ccc3ccccc3c12 + water, O	oxidation of the sulfur atom with hydrogen peroxide	-220.3	-212.0
OCC1CCCSC1CSc1cccc2ccc3ccccc3c12 + nitric acid, O[N+](=O)[O-] → O=[N+]([O-])c1cccc2c1ccc1cccc(SCC3SCCCC3CO)c12 + water, O	nitration of the aromatic ring with nitric acid	-113.3	-104.5
OCC1CCCSC1CSc1cccc2ccc3ccccc3c12 + chlorine, ClCl → OCC1C(Cl)CCSC1CSc1cccc2ccc3ccccc3c12 + hydrogen chloride, Cl	chlorination of a saturated carbon	-127.3	-124.8
OCC1CCCSC1CSc1cccc2ccc3ccccc3c12 + nitric acid, O[N+](=O)[O-] → O=[N+]([O-])c1ccc2ccc3cccc(SCC4SCCCC4CO)c3c2c1 + water, O	nitration of the aromatic ring with nitric acid	-132.8	-125.3
OCC1CCCSC1CSc1cccc2ccc3ccccc3c12 → O=CC1CCCSC1CSc1cccc2ccc3ccccc3c12 + hydrogen, [H][H]	loss of hydrogen from the alcohol	73.4	36.9